Computed effects of one substituent (gas phase, 298.15 K, from a machine-learned potential, ±0.5 kcal/mol)

Bond dissociation enthalpy

substituent,molecule,product,bond dissociation enthalpy (kcal/mol)
fluoro,CC(=O)Nc1ccc(F)cc1,CC(=O)Nc1[c]cc(F)cc1 + [H],113.2
ethyl,CCc1ccc(NC(C)=O)cc1,CCc1c[c]c(NC(C)=O)cc1 + [H],112.7
formyl,CC(=O)Nc1ccc(C=O)cc1,CC(=O)Nc1[c]cc(C=O)cc1 + [H],113.0
dimethylamino,CC(=O)Nc1ccc(N(C)C)cc1,CC(=O)Nc1[c]cc(N(C)C)cc1 + [H],112.5
phenoxy,CC(=O)Nc1ccc(Oc2ccccc2)cc1,CC(=O)Nc1[c]cc(Oc2ccccc2)cc1 + [H],112.8
isopropyl,CC(=O)Nc1ccc(C(C)C)cc1,CC(=O)Nc1[c]cc(C(C)C)cc1 + [H],112.6
methylsulfonyl,CC(=O)Nc1ccc(S(C)(=O)=O)cc1,CC(=O)Nc1[c]cc(S(C)(=O)=O)cc1 + [H],113.4
chloro,CC(=O)Nc1ccc(Cl)cc1,CC(=O)Nc1[c]cc(Cl)cc1 + [H],113.1

substituent,molecule,product,bond dissociation enthalpy (kcal/mol)
carbamoyl,CCC(=C=O)C(N)=O,C[CH]C(=C=O)C(N)=O + [H],90.7
2-thienyl,CCC(=C=O)c1cccs1,C[CH]C(=C=O)c1cccs1 + [H],90.6
H,CCC=C=O,C[CH]C=C=O + [H],88.2
hydroxy,CCC(O)=C=O,C[CH]C(O)=C=O + [H],77.5
4-pyridyl,CCC(=C=O)c1ccncc1,C[CH]C(=C=O)c1ccncc1 + [H],90.1
chloro,CCC(Cl)=C=O,C[CH]C(Cl)=C=O + [H],88.8
trifluoromethyl,CCC(=C=O)C(F)(F)F,C[CH]C(=C=O)C(F)(F)F + [H],90.7

Proton affinity

substituent,molecule,product,proton affinity (kcal/mol)
ethynyl,C#CC(O)C(=O)OC[N+](=O)[O-],C#CC(O)C(=O)[OH+]C[N+](=O)[O-],169.9
fluoro,O=C(OC[N+](=O)[O-])C(O)F,O=C([OH+]C[N+](=O)[O-])C(O)F,161.0
cyano,N#CC(O)C(=O)OC[N+](=O)[O-],N#CC(O)C(=O)[OH+]C[N+](=O)[O-],157.1
chloro,O=C(OC[N+](=O)[O-])C(O)Cl,O=C([OH+]C[N+](=O)[O-])C(O)Cl,162.5
benzyl,O=C(OC[N+](=O)[O-])C(O)Cc1ccccc1,O=C([OH+]C[N+](=O)[O-])C(O)Cc1ccccc1,178.8
cyclopropyl,O=C(OC[N+](=O)[O-])C(O)C1CC1,O=C([OH+]C[N+](=O)[O-])C(O)C1CC1,175.5
bromo,O=C(OC[N+](=O)[O-])C(O)Br,O=C([OH+]C[N+](=O)[O-])C(O)Br,165.0
methoxycarbonyl,COC(=O)C(O)C(=O)OC[N+](=O)[O-],COC(=O)C(O)C(=O)[OH+]C[N+](=O)[O-],174.1